Electron affinities of radicals, calculated (gas phase, 298.15 K, ±0.5 kcal/mol):

radical	anion	electron affinity (kcal/mol)
C=CN(C)CC[NH]	C=CN(C)CC[NH-]	22.5
[CH2]C(=O)OOCC(C)C	[CH2-]C(=O)OOCC(C)C	47.0
[CH2]C(=O)OCP(C)(C)=O	[CH2-]C(=O)OCP(C)(C)=O	53.5
[CH2]C(=O)ONC[N+](=O)[O-]	[CH2-]C(=O)ONC[N+](=O)[O-]	53.7
C=CC1=C[N]c2cc(OC)ccc21	C=Cc1c[n-]c2cc(OC)ccc12	54.4
[CH2]S(=O)(=O)c1nccc([N+](=O)[O-])n1	[CH2-]S(=O)(=O)c1nccc([N+](=O)[O-])n1	63.4
CON1CCOC(C([NH])=O)C1	CON1CCOC(C([NH-])=O)C1	70.1
C=Cc1cccc(S(=O)(=O)[N]CC2CC2)c1	C=Cc1cccc(S(=O)(=O)[N-]CC2CC2)c1	73.8